Geometry and vibrations of c1cnnc(OC[C@H]2CCCCNCC2)c1, C12H19N3O, calculated (isolated molecules, Å, at the energy minimum)

Frequencies (harmonic, cm-1): 31, 33, 51, 101, 157, 162, 194, 230, 249, 266, 291, 317, 356, 376, 389, 418, 466, 528, 535, 540, 569, 617, 638, 701, 755, 779, 787, 822, 828, 836, 869, 897, 926, 937, 955, 994, 1004, 1005, 1020, 1029, 1043, 1060, 1069, 1115, 1123, 1124, 1140, 1173, 1180, 1194, 1201, 1237, 1240, 1272, 1288, 1304, 1307, 1319, 1341, 1346, 1361, 1382, 1394, 1398, 1410, 1414, 1419, 1422, 1431, 1469, 1480, 1482, 1486, 1498, 1501, 1503, 1510, 1512, 1599, 1639, 2939, 2994, 3011, 3012, 3025, 3039, 3048, 3052, 3058, 3060, 3063, 3069, 3082, 3109, 3126, 3194, 3208, 3221, 3560
Zero-point energy: 8.364 eV
Entropy at 298.15 K (vibrations below 60 cm^-1 counted as 60): 496.8 J/(mol K)
Rotational constants (GHz): 1.052, 0.269, 0.256

35
C12H19N3O
C 0.1956 3.5322 -0.3564
N 2.3074 -3.1664 -0.0518
H -2.4180 0.7136 0.6222
C 0.2842 1.6580 -2.1387
H 1.0208 0.9911 -2.5935
C -0.6864 -0.0016 -0.4089
C -0.9157 0.8137 -1.6950
H 0.8547 4.0224 0.3761
N -1.0279 3.0314 0.2622
H -0.0951 4.2894 -1.0877
H 0.3865 -0.1139 -0.2349
O -1.0601 -2.2693 0.4973
C -1.2413 -1.3999 -0.6347
H 1.7353 -4.9156 2.7635
H -1.7866 1.4505 -1.5567
H -0.7810 -1.8546 -1.5097
N 1.1067 -2.5868 -0.2130
H 1.8811 2.9246 -1.4871
H -1.2400 -0.0695 1.6650
C 1.0030 2.4459 -1.0484
H -0.5304 -3.8256 2.4515
C 2.5080 -3.9669 0.9788
H 1.3942 1.7546 -0.2996
C 0.2978 -3.6712 1.7767
C 0.1456 -2.8316 0.6586
H -1.1479 0.1284 -2.5162
H -1.3740 2.2608 2.1744
H -1.5219 3.8081 0.6743
H 0.2242 1.9118 1.5552
C 1.5231 -4.2553 1.9357
C -1.3460 0.6196 0.8229
H 3.4984 -4.3941 1.0426
H -2.3224 -1.3617 -0.7664
C -0.8311 1.9852 1.2681
H -0.0407 2.3429 -2.9263